# Bond dissociation enthalpy by substituent (computed, gas phase, 298.15 K, ±2 kJ/mol)

| substituent | molecule | product | bond dissociation enthalpy (kJ/mol) |
| --- | --- | --- | --- |
| mercapto | C=CCOC(=O)c1cccc(S)c1 | C=CCOC(=O)c1cc[c]c(S)c1 + [H] | 473.1 |
| methoxycarbonyl | C=CCOC(=O)c1cccc(C(=O)OC)c1 | C=CCOC(=O)c1cc[c]c(C(=O)OC)c1 + [H] | 476.7 |
| carboxy | C=CCOC(=O)c1cccc(C(=O)O)c1 | C=CCOC(=O)c1cc[c]c(C(=O)O)c1 + [H] | 477.3 |
| chloro | C=CCOC(=O)c1cccc(Cl)c1 | C=CCOC(=O)c1cc[c]c(Cl)c1 + [H] | 479.4 |
| cyano | C=CCOC(=O)c1cccc(C#N)c1 | C=CCOC(=O)c1cc[c]c(C#N)c1 + [H] | 479.8 |

| substituent | molecule | product | bond dissociation enthalpy (kJ/mol) |
| --- | --- | --- | --- |
| dimethylamino | CN(C)CC(=O)c1cccc(CN)c1 | CN(C)CC(=O)c1[c]c(CN)ccc1 + [H] | 464.6 |
| isopropyl | CC(C)CC(=O)c1cccc(CN)c1 | CC(C)CC(=O)c1[c]c(CN)ccc1 + [H] | 467.3 |
| cyano | N#CCC(=O)c1cccc(CN)c1 | N#CCC(=O)c1[c]c(CN)ccc1 + [H] | 467.7 |
| carbamoyl | NCc1cccc(C(=O)CC(N)=O)c1 | NCc1[c]c(C(=O)CC(N)=O)ccc1 + [H] | 467.9 |
| mercapto | NCc1cccc(C(=O)CS)c1 | NCc1[c]c(C(=O)CS)ccc1 + [H] | 470.6 |